## Computed geometry (gas phase, Å, at the energy minimum)

### CC(=O)C[C@H](O)CCN, C6H13NO2

22
CC(=O)C[C@H](O)CCN
C -0.627 -1.137 -0.170
O 2.023 -0.344 -1.649
C 2.352 1.826 -0.722
H 3.385 1.513 -0.608
H -0.573 0.490 1.643
H -0.161 2.026 -1.505
N -1.079 -1.256 2.246
H -1.795 0.628 -0.434
H -0.295 0.483 -2.377
H 1.919 2.103 0.239
C -0.737 0.379 -0.276
H -1.740 -1.534 2.958
H -2.541 -1.371 0.776
C -1.516 -1.718 0.919
H -0.194 -1.685 2.485
H -1.529 -2.808 0.839
H 2.298 2.702 -1.370
O -0.266 1.028 0.894
H -0.910 -1.579 -1.128
C 0.043 0.957 -1.456
C 1.533 0.714 -1.313
H 0.414 -1.417 0.007

Rotational constants (GHz): 2.856, 0.919, 0.857

### NC(=O)c1nc(OC(F)(F)F)nn1/C=N/O, C5H4F3N5O3

20
NC(=O)c1nc(OC(F)(F)F)nn1/C=N/O
H -2.962 -0.390 1.812
N -0.068 0.025 -0.642
H -4.341 -0.430 0.735
C -2.545 -0.220 -0.178
F 3.300 0.069 3.456
F 3.090 1.266 1.685
N -3.352 -0.363 0.887
H -1.072 0.054 -2.491
O -2.915 -0.170 -1.337
N 1.011 0.282 -2.656
C -1.107 -0.124 0.209
C -0.090 0.123 -2.045
F 3.326 -0.863 1.522
O 0.773 0.353 -4.026
N 1.092 0.077 0.063
C 2.787 0.106 2.242
O 1.439 -0.055 2.395
N -0.675 -0.173 1.458
H 1.656 0.475 -4.382
C 0.654 -0.046 1.294

Rotational constants (GHz): 0.746, 0.332, 0.239

### c1cnnc(N[C@H]2CCC[C@H]3CCCC[C@H]3C2)c1, C15H23N3

41
c1cnnc(N[C@H]2CCC[C@H]3CCCC[C@H]3C2)c1
H -2.529 2.452 0.027
H -1.651 2.836 2.273
H -2.916 0.912 1.943
H -2.014 -1.266 -0.740
H -1.119 -2.462 0.155
C -2.448 0.582 1.012
H 2.423 -6.358 -1.384
C 2.240 -5.345 -1.057
N 1.239 -1.589 -0.017
H -1.229 3.397 -1.742
H 3.439 -2.821 0.834
H -3.265 0.285 0.348
H 1.938 -1.012 0.415
H -2.206 -1.344 1.893
C 0.101 -0.915 -0.634
C 3.126 -4.679 -0.196
H 1.330 3.101 -0.105
C 0.419 3.637 -0.389
H 4.019 -5.170 0.163
C -0.362 2.817 -1.412
C -1.609 -0.668 1.280
C -1.736 1.792 0.399
H 0.251 2.628 -2.295
C 0.354 0.583 -0.507
C 2.814 -3.402 0.169
H 0.084 -1.192 -1.690
C -0.424 3.902 0.854
H -1.459 0.986 -1.579
C 1.622 -2.854 -0.356
H 0.157 4.446 1.600
C -1.212 -1.389 -0.007
N 0.819 -3.536 -1.176
H 0.713 0.788 0.505
H -1.266 4.545 0.578
H 0.741 4.580 -0.835
H -0.159 2.020 1.876
H 1.181 0.838 -1.177
C -0.846 1.487 -0.823
C -0.975 2.608 1.447
H -0.722 -0.430 1.875
N 1.136 -4.790 -1.523

Rotational constants (GHz): 1.034, 0.194, 0.182